**Computed heats of reaction (gas phase, 298.15 K, ±3 kJ/mol)**

reaction	reaction enthalpy (kJ/mol)	Gibbs energy of reaction (kJ/mol)
CN(C)C(=O)C(Cl)c1ccncc1 + Cl (hydrogen chloride) ⇌ CN(C)C(=O)Cc1ccncc1 + ClCl (chlorine)	106	104
CCc1cc([N+](=O)[O-])c(CO)[nH]1 + O (water) ⇌ CCc1ccc(CO)[nH]1 + O[N+](=O)[O-] (nitric acid)	139	132
CS(=O)(=O)Oc1oc(CO)cc1[N+](=O)[O-] + O (water) ⇌ CS(=O)(=O)Oc1ccc(CO)o1 + O[N+](=O)[O-] (nitric acid)	106	100
CC(=O)O (acetic acid) + CS(=O)(=O)COCN ⇌ CC(=O)NCOCS(C)(=O)=O + O (water)	-21	-11